# Reaction enthalpies from bond strengths (calculated, gas phase, 298.15 K, bond dissociation enthalpies in kJ/mol, from a machine-learned potential, ±2 kJ/mol)

COC1CCN(C)C1 + S → CS + CN1CCC(O)C1: ΔH -27.5 kJ/mol
  broken: C-O in COC1CCN(C)C1 344.9, S-H in S 380.5
  formed: C-S in CS 311.1, O-H in CN1CCC(O)C1 441.8